Relaxed molecules, computed positions (Å). Atoms in the order of the SMILES, hydrogens last

atom x y z
O1 -0.705 -3.224 0.538
B2 0.376 -3.002 -0.252
O3 0.699 -3.862 -1.249
C4 1.263 -1.705 0.004
O5 2.394 -1.829 -0.879
C6 0.511 -0.442 -0.267
C7 0.234 0.469 0.676
C8 -0.512 1.683 0.456
C9 -0.891 2.684 1.300
C10 -1.610 3.632 0.509
C11 -1.612 3.139 -0.753
O12 -0.951 1.952 -0.807
H13 -1.171 -4.026 0.292
H14 1.499 -3.557 -1.690
H15 1.600 -1.700 1.047
H16 2.899 -1.015 -0.838
H17 0.173 -0.282 -1.285
H18 0.570 0.311 1.694
H19 -0.682 2.731 2.354
H20 -2.062 4.553 0.833
H21 -2.022 3.489 -1.682

Bonds of each atom but hydrogen, with their lengths:
O1: B2 1.357, H13 0.960
B2: O1 1.357, O3 1.356, C4 1.592
O3: B2 1.356, H14 0.963
C4: B2 1.592, O5 1.440, C6 1.495, H15 1.096
O5: C4 1.440, H16 0.959
C6: C4 1.495, C7 1.340, H17 1.085
C7: C6 1.340, C8 1.442, H18 1.084
C8: C7 1.442, C9 1.363, O12 1.364
C9: C8 1.363, C10 1.429, H19 1.076
C10: C9 1.429, C11 1.355, H20 1.076
C11: C10 1.355, O12 1.360, H21 1.074
O12: C8 1.364, C11 1.360

Double bond: C6=C7
Aromatic bonds: C8:C9, C8:O12, C9:C10, C10:C11, C11:O12

C4 [C@@H]: H15, O5, C6 clockwise seen from B2
C6=C7 E: C4 and C8 on opposite sides

SMILES: OB(O)[C@@H](O)/C=C/c1ccco1

atom x y z
C1 3.307 1.723 -1.476
C2 2.528 1.348 -0.256
O3 2.939 0.734 0.689
O4 1.248 1.811 -0.350
C5 0.432 1.618 0.777
Br6 0.653 3.139 1.993
C7 -1.005 1.511 0.335
C8 -1.235 0.332 -0.611
C9 -0.822 -1.001 -0.023
C10 -1.513 -1.489 1.272
C11 -1.470 -2.921 0.697
C12 -1.303 -2.300 -0.707
H13 2.744 1.473 -2.373
H14 4.262 1.210 -1.466
H15 3.465 2.800 -1.474
H16 0.784 0.768 1.351
H17 -1.614 1.397 1.232
H18 -1.297 2.447 -0.142
H19 -0.706 0.506 -1.551
H20 -2.301 0.296 -0.849
H21 0.262 -1.049 0.107
H22 -2.538 -1.116 1.320
H23 -1.022 -1.301 2.225
H24 -2.329 -3.565 0.870
H25 -0.566 -3.442 1.008
H26 -0.633 -2.788 -1.412
H27 -2.271 -2.142 -1.185

Bonds of each atom but hydrogen, with their lengths:
C1: C2 1.495, H13 1.088, H14 1.084, H15 1.089
C2: C1 1.495, O3 1.200, O4 1.364
O3: C2 1.200
O4: C2 1.364, C5 1.405
C5: O4 1.405, Br6 1.960, C7 1.507, H16 1.084
Br6: C5 1.960
C7: C5 1.507, C8 1.529, H17 1.090, H18 1.090
C8: C7 1.529, C9 1.514, H19 1.093, H20 1.093
C9: C8 1.514, C10 1.547, C12 1.545, H21 1.093
C10: C9 1.547, C11 1.544, H22 1.092, H23 1.088
C11: C10 1.544, C12 1.544, H24 1.087, H25 1.089
C12: C9 1.545, C11 1.544, H26 1.088, H27 1.091

Double bond: C2=O3

C5 [C@@H]: H16, Br6, C7 clockwise seen from O4

SMILES: CC(=O)O[C@@H](Br)CCC1CCC1